Calculated positions (nm) and forces (kJ/mol/nm, ±9), distorted molecules. Atoms in the order of the SMILES, hydrogens last

NC/C=C/CO

Energy above the relaxed shape: 123.6 kJ/mol

atom x y z Fx Fy Fz
N1 0.0070 -0.0961 0.2401 -1708 -1199 2314
C2 0.0646 -0.1108 0.1134 3852 -97 -633
C3 0.0366 0.0090 0.0269 1806 86 305
C4 0.0012 0.0044 -0.1040 1252 1255 4337
C5 -0.0107 0.1259 -0.1742 -4065 1979 -708
O6 -0.1603 0.1451 -0.2100 -54 4 1596
H7 -0.0949 -0.0950 0.2258 466 -62 563
H8 0.0295 -0.1800 0.3010 -495 1441 -978
H9 0.1843 -0.1164 0.1415 -2430 313 -1214
H10 0.0460 -0.2039 0.0616 -331 -313 -279
H11 0.0792 0.1014 0.0774 -963 -788 -959
H12 -0.0362 -0.0812 -0.1431 -772 -2410 -1335
H13 0.0218 0.1227 -0.2712 1253 -128 -2230
H14 0.0200 0.2183 -0.1292 439 33 627
H15 -0.2203 0.1472 -0.1285 1753 -114 -1405

Bond to hydrogen, length, relaxed length, force on H away from its neighbour:
N1–H7 0.1029 0.1012 -540
N1–H8 0.1061 0.1011 -1806
C2–H9 0.1231 0.1092 -2655
C2–H10 0.1082 0.1095 460
C3–H11 0.1136 0.1085 -1429
C4–H12 0.1013 0.1086 2838
C5–H13 0.1023 0.1089 2515
C5–H14 0.1073 0.1093 417
O6–H15 0.1012 0.0959 -2173

C[C@H](C[S@](C)=O)OC(=O)C[C@H]1CO1

Energy above the relaxed shape: 189.7 kJ/mol

atom x y z Fx Fy Fz
C1 0.0734 -0.2919 0.0348 23 -19 55
C2 0.0539 -0.1519 -0.0179 -139 -148 22
C3 0.1852 -0.0762 -0.0346 87 -360 23
S4 0.2661 -0.1084 -0.1940 -869 -4176 -997
C5 0.1594 -0.0049 -0.2945 -43 -334 -279
O6 0.2280 -0.2917 -0.2423 734 4954 1302
O7 -0.0275 -0.0824 0.0799 85 61 -15
C8 -0.0919 0.0264 0.0357 -22 -16 49
O9 -0.0845 0.0683 -0.0771 36 18 -41
C10 -0.1767 0.0873 0.1445 -29 1 -20
C11 -0.2048 0.2320 0.1178 -16 9 9
C12 -0.2234 0.3255 0.2283 -5 24 -23
O13 -0.1005 0.3222 0.1549 7 -11 3
H14 0.1221 -0.2890 0.1322 -15 22 16
H15 -0.0226 -0.3421 0.0453 5 28 -7
H16 0.1357 -0.3472 -0.0350 14 16 -77
H17 -0.0010 -0.1535 -0.1118 34 -9 -11
H18 0.2563 -0.1062 0.0425 -7 4 -37
H19 0.1703 0.0316 -0.0290 13 2 -106
H20 0.1896 -0.0221 -0.3975 -38 2 19
H21 0.1760 0.0993 -0.2675 65 -50 87
H22 0.0551 -0.0314 -0.2800 56 4 7
H23 -0.1270 0.0750 0.2405 1 -5 0
H24 -0.2701 0.0306 0.1481 13 3 2
H25 -0.2503 0.2545 0.0221 4 -1 7
H26 -0.2165 0.2892 0.3300 3 -8 10
H27 -0.2828 0.4147 0.2135 7 -11 -1

Bond to hydrogen, length, relaxed length, force on H away from its neighbour:
C1–H14 0.1089 0.1089 8
C1–H15 0.1088 0.1088 -18
C1–H16 0.1087 0.1087 49
C2–H17 0.1088 0.1088 -8
C3–H18 0.1091 0.1091 -32
C3–H19 0.1090 0.1090 -5
C5–H20 0.1087 0.1087 -29
C5–H21 0.1089 0.1089 -16
C5–H22 0.1086 0.1086 -54
C10–H23 0.1088 0.1088 1
C10–H24 0.1093 0.1093 -13
C11–H25 0.1083 0.1083 -8
C12–H26 0.1082 0.1082 12
C12–H27 0.1082 0.1082 -13

CC/C=N/C(=O)CCC

Energy above the relaxed shape: 543.2 kJ/mol

atom x y z Fx Fy Fz
C1 0.0621 0.2104 0.2892 921 -287 3513
C2 0.1427 0.2007 0.1695 5574 2270 314
C3 0.1191 0.0908 0.0732 6685 6346 -175
N4 0.0295 0.0191 0.0891 -8005 -7821 265
C5 0.0134 -0.1050 -0.0071 4617 5994 4399
O6 0.1119 -0.1641 -0.0274 1817 -2771 -977
C7 -0.1086 -0.1015 -0.0576 -13356 -1351 -2259
C8 -0.1374 -0.1994 -0.1781 -348 3561 -1320
C9 -0.0633 -0.1234 -0.2930 -4489 -1856 -3970
H10 0.0838 0.3039 0.3550 265 -1851 -879
H11 -0.0330 0.2285 0.2619 -3550 260 -783
H12 0.0621 0.1099 0.3473 92 1858 -675
H13 0.1614 0.3058 0.1193 -595 -1982 572
H14 0.2576 0.1811 0.2167 -2363 303 -1579
H15 0.1992 0.0913 0.0019 346 -680 -1132
H16 -0.1899 0.0107 -0.0775 3309 -2839 700
H17 -0.1951 -0.1525 0.0145 2456 1427 -551
H18 -0.0856 -0.2853 -0.1591 1113 -2427 552
H19 -0.2503 -0.2267 -0.2060 2438 1025 843
H20 -0.1347 -0.0317 -0.3195 1738 -1707 304
H21 0.0371 -0.0911 -0.2805 676 -57 420
H22 -0.0735 -0.2050 -0.3933 659 2580 2418

Bond to hydrogen, length, relaxed length, force on H away from its neighbour:
C1–H10 0.1164 0.1089 -1935
C1–H11 0.1006 0.1087 3616
C1–H12 0.1161 0.1087 -1946
C2–H13 0.1180 0.1094 -2104
C2–H14 0.1258 0.1094 -2799
C3–H15 0.1072 0.1094 1008
C7–H16 0.1400 0.1093 -4297
C7–H17 0.1236 0.1093 -2629
C8–H18 0.1021 0.1090 2709
C8–H19 0.1195 0.1092 -2735
C9–H20 0.1192 0.1091 -2422
C9–H21 0.1062 0.1089 671
C9–H22 0.1297 0.1089 -3545

CN(CS(C)(=O)=O)C(=O)CCC#N

Energy above the relaxed shape: 109.5 kJ/mol

atom x y z Fx Fy Fz
C1 -0.0272 -0.2067 -0.0945 2825 2303 -1250
N2 0.0177 -0.0618 -0.0914 -1395 573 -1707
C3 -0.0496 0.0257 -0.1866 -110 -448 -1110
S4 -0.2116 0.0883 -0.1341 1063 -5450 4007
C5 -0.1756 0.1834 0.0069 -896 1250 -61
O6 -0.2640 0.1659 -0.2346 -1545 2387 -3027
O7 -0.2831 -0.0321 -0.0841 910 1993 -966
C8 0.1065 0.0020 -0.0104 251 -1451 104
O9 0.1348 0.1207 -0.0172 -190 -609 120
C10 0.1686 -0.0967 0.0879 -1764 1251 2594
C11 0.2253 -0.0184 0.2062 -3894 2148 -422
C12 0.1082 0.0567 0.2757 1607 -742 -676
N13 0.0248 0.1187 0.3262 -150 -108 -19
H14 -0.0659 -0.2324 -0.1897 -394 278 -895
H15 -0.0979 -0.2179 -0.0249 -2578 -683 2545
H16 0.0570 -0.2688 -0.0798 822 -623 422
H17 0.0100 0.1128 -0.2111 237 95 233
H18 -0.0668 -0.0275 -0.2839 -143 340 891
H19 -0.2728 0.2193 0.0415 -56 15 -175
H20 -0.1351 0.1291 0.0876 643 -857 571
H21 -0.1145 0.2690 -0.0172 241 106 -183
H22 0.0921 -0.1672 0.1313 729 548 -807
H23 0.2486 -0.1479 0.0493 1595 -1432 -1377
H24 0.2726 -0.0713 0.2788 1237 -1892 1828
H25 0.2885 0.0590 0.1749 955 1010 -640

Bond to hydrogen, length, relaxed length, force on H away from its neighbour:
C1–H14 0.1059 0.1087 881
C1–H15 0.0998 0.1088 3676
C1–H16 0.1057 0.1087 1080
C3–H17 0.1083 0.1087 154
C3–H18 0.1122 0.1089 -912
C5–H19 0.1092 0.1087 -1
C5–H20 0.1054 0.1086 1126
C5–H21 0.1079 0.1085 261
C10–H22 0.1127 0.1089 -1148
C10–H23 0.1025 0.1091 2478
C11–H24 0.1015 0.1089 2869
C11–H25 0.1047 0.1087 1514

C=CCCOC(=O)/C=C/c1ccc(F)cc1

Energy above the relaxed shape: 645.2 kJ/mol

atom x y z Fx Fy Fz
C1 0.5233 0.2086 0.2853 -4011 -6933 5713
C2 0.3956 0.1112 0.2931 7280 5922 -635
C3 0.3043 0.1186 0.1814 -2474 -298 1748
C4 0.2910 -0.0175 0.1192 3705 -2178 237
O5 0.1987 -0.0129 0.0176 -1837 -1076 1078
C6 0.0756 -0.0416 0.0726 -2704 1006 -1462
O7 0.0396 -0.0523 0.1934 1710 117 -4391
C8 -0.0153 -0.0388 -0.0600 -6191 -2026 13333
C9 -0.1558 -0.0620 -0.0279 7646 777 4448
C10 -0.2419 -0.0703 -0.1224 -11299 -836 -6817
C11 -0.3946 -0.0834 -0.0835 2620 643 -3504
C12 -0.5058 -0.0843 -0.1812 1706 -585 3874
C13 -0.4734 -0.0972 -0.3090 3167 1918 -2957
F14 -0.5636 -0.0844 -0.4075 -280 -518 179
C15 -0.3313 -0.0750 -0.3597 -3335 -746 1888
C16 -0.2288 -0.0626 -0.2726 97 -595 2991
H17 0.5922 0.1820 0.3849 -1464 1360 -2974
H18 0.5518 0.2580 0.2005 715 1211 -1815
H19 0.3885 0.0714 0.3907 -658 -800 487
H20 0.3398 0.1927 0.1095 -415 -81 60
H21 0.2004 0.1467 0.2349 1765 -386 -1776
H22 0.2666 -0.1022 0.1894 -24 1247 -214
H23 0.3929 -0.0608 0.0738 -1810 1465 688
H24 0.0181 -0.0307 -0.1454 3463 827 -7950
H25 -0.1951 -0.0754 0.0791 1197 333 -1519
H26 -0.4189 -0.0731 0.0176 -260 -61 1388
H27 -0.6055 -0.0825 -0.1384 42 -20 -461
H28 -0.3305 -0.0634 -0.4650 609 -59 -721
H29 -0.1285 -0.0565 -0.3027 1041 372 -916

Bond to hydrogen, length, relaxed length, force on H away from its neighbour:
C1–H17 0.1240 0.1081 -3494
C1–H18 0.1022 0.1082 2291
C2–H19 0.1056 0.1085 796
C3–H20 0.1092 0.1090 -229
C3–H21 0.1202 0.1091 -2406
C4–H22 0.1127 0.1089 -1065
C4–H23 0.1197 0.1087 -2332
C8–H24 0.0921 0.1079 8704
C9–H25 0.1148 0.1085 -1865
C11–H26 0.1045 0.1081 1397
C12–H27 0.1085 0.1079 -221
C15–H28 0.1059 0.1079 715
C16–H29 0.1049 0.1080 1280

C=C[C@H](Cl)C[C@@H](C=C)c1cccs1

Energy above the relaxed shape: 984.2 kJ/mol

atom x y z Fx Fy Fz
C1 0.1350 -0.2553 0.0283 -1500 -5247 647
C2 0.1044 -0.2037 0.1466 2042 4475 -1717
C3 0.1296 -0.0553 0.1678 9789 -2257 -5702
Cl4 0.2760 -0.0014 0.2836 -1461 -948 -512
C5 0.0328 0.0346 0.1715 -6830 7427 -114
C6 -0.0831 0.0211 0.0540 7209 22329 692
C7 -0.2013 0.1142 0.0744 1204 1677 1967
C8 -0.3222 0.0679 0.1091 -1113 795 -1160
C9 -0.0185 0.0872 -0.0955 -2363 -5529 4702
C10 -0.0187 -0.0075 -0.1928 7616 13298 67
C11 0.0581 0.0554 -0.3033 -2994 -8103 -2654
C12 0.0965 0.1715 -0.2837 3623 8118 1881
S13 0.0733 0.2224 -0.1122 243 883 -1436
H14 0.1885 -0.2153 -0.0618 -659 -343 1343
H15 0.0934 -0.3846 0.0387 1452 3737 -1206
H16 0.0494 -0.2292 0.2267 -1775 -2562 2177
H17 0.2014 -0.0224 0.0417 -1699 -838 3132
H18 -0.0216 0.0144 0.2624 -748 474 732
H19 0.0615 0.1608 0.1746 -433 -3744 -18
H20 -0.1052 -0.0575 0.0458 -5228 -19019 -2570
H21 -0.1754 0.2322 0.0852 -660 -2882 -366
H22 -0.3493 -0.0366 0.0881 206 383 549
H23 -0.4070 0.1397 0.1237 855 -835 16
H24 -0.0592 -0.0824 -0.2124 -6310 -11359 -1689
H25 0.0710 -0.0008 -0.4009 -159 885 1143
H26 0.1503 0.2471 -0.3428 -306 -815 95

Bond to hydrogen, length, relaxed length, force on H away from its neighbour:
C1–H14 0.1122 0.1083 -1515
C1–H15 0.1362 0.1080 -4083
C2–H16 0.1005 0.1085 3358
C3–H17 0.1488 0.1088 -3660
C5–H18 0.1078 0.1092 906
C5–H19 0.1295 0.1092 -3746
C6–H20 0.0821 0.1092 19882
C7–H21 0.1213 0.1085 -2977
C8–H22 0.1100 0.1083 -520
C8–H23 0.1121 0.1081 -1180
C10–H24 0.0874 0.1080 13041
C11–H25 0.1134 0.1079 -1441
C12–H26 0.1100 0.1077 -761

CO/C=C\NC(C)=O

Energy above the relaxed shape: 169.5 kJ/mol

atom x y z Fx Fy Fz
C1 -0.1334 -0.2142 0.2086 6239 1375 4211
O2 -0.0588 -0.1244 0.1250 -2132 -294 744
C3 -0.1528 -0.0380 0.0651 3164 -1685 374
C4 -0.1006 0.0394 -0.0253 -995 3412 -2074
N5 0.0374 0.0546 -0.0510 -1959 1203 -236
C6 0.0760 0.1610 -0.1383 1733 -4063 177
C7 0.2256 0.1487 -0.1544 -614 3535 -2465
O8 0.0082 0.2114 -0.2239 -751 794 911
H9 -0.0519 -0.2732 0.2723 -1447 961 -1497
H10 -0.1875 -0.2811 0.1633 -2876 -3261 -2956
H11 -0.1871 -0.1683 0.2882 -680 964 209
H12 -0.2508 -0.0518 0.0921 -1975 1 332
H13 -0.1698 0.1158 -0.0782 1482 -1411 736
H14 0.1019 0.0014 0.0075 -235 677 -430
H15 0.2348 0.1121 -0.2575 395 10 429
H16 0.2714 0.2486 -0.1494 -351 91 -615
H17 0.2863 0.1030 -0.0877 1004 -2308 2151

Bond to hydrogen, length, relaxed length, force on H away from its neighbour:
C1–H9 0.1191 0.1085 -2267
C1–H10 0.0972 0.1091 5221
C1–H11 0.1064 0.1092 915
C3–H12 0.1026 0.1080 1974
C4–H13 0.1159 0.1075 -2152
N5–H14 0.1020 0.1004 -748
C7–H15 0.1098 0.1088 -373
C7–H16 0.1100 0.1086 -91
C7–H17 0.1011 0.1088 3065

OC[C@H](O)[C@H](O)C[SiH3]

Energy above the relaxed shape: 31.4 kJ/mol

atom x y z Fx Fy Fz
O1 -0.0062 0.0543 -0.2369 -312 201 -474
C2 0.1021 0.0952 -0.1535 -575 -58 -567
C3 0.1311 -0.0156 -0.0587 3940 2169 3041
O4 0.1892 -0.1253 -0.1213 -594 -656 -474
C5 0.0241 -0.0552 0.0388 -693 -242 -285
O6 -0.0681 -0.1349 -0.0353 -484 -352 87
C7 -0.0463 0.0590 0.1106 97 40 -38
Si8 -0.1882 -0.0020 0.2176 -19 -14 0
H9 0.0289 -0.0121 -0.2968 -17 17 -31
H10 0.1900 0.1182 -0.2140 29 -67 85
H11 0.0700 0.1866 -0.1039 38 -103 85
H12 0.2198 0.0276 0.0101 -1629 -596 -1145
H13 0.1169 -0.1889 -0.1228 119 -367 -219
H14 0.0663 -0.1236 0.1126 112 37 -66
H15 -0.0995 -0.0792 -0.1076 -21 8 4
H16 0.0252 0.1132 0.1731 -8 -10 -7
H17 -0.0859 0.1307 0.0382 -5 -7 10
H18 -0.2264 0.1047 0.3126 12 0 -7
H19 -0.1450 -0.1206 0.2942 7 -2 2
H20 -0.3063 -0.0363 0.1365 3 1 -1

Bond to hydrogen, length, relaxed length, force on H away from its neighbour:
O1–H9 0.0961 0.0961 1
C2–H10 0.1092 0.1092 -38
C2–H11 0.1088 0.1088 -59
C3–H12 0.1203 0.1093 -2070
O4–H13 0.0963 0.0963 156
C5–H14 0.1091 0.1091 -25
O6–H15 0.0965 0.0965 8
C7–H16 0.1093 0.1093 -14
C7–H17 0.1093 0.1093 -9
Si8–H18 0.1479 0.1479 -8
Si8–H19 0.1476 0.1476 5
Si8–H20 0.1473 0.1473 -2